**Computed reaction energies (gas phase, 298.15 K, ±4 kJ/mol)**

| reaction | ΔH (kJ/mol) | Gibbs energy of reaction (kJ/mol) |
| --- | --- | --- |
| COCC1CCC(O)CC1 → COCC1CC=CCC1 + O | 44 | -4 |
| COCC1CCC(Br)CC1 → COCC1CC=CCC1 + Br | 77 | 30 |
| COCC1CCC(Br)C(Br)C1 → COCC1CC=CCC1 + BrBr | 131 | 80 |
| COCC1CCCCC1 → COCC1CC=CCC1 + [H][H] | 118 | 80 |
| COCC1CCC(Cl)CC1 → COCC1CC=CCC1 + Cl | 69 | 23 |
| CC1CC=CCC1 + COC → COCC1CC=CCC1 + C | -23 | -17 |
| COCC1CCC=CC1Cl + Cl → COCC1CC=CCC1 + ClCl | 131 | 128 |
| COCC1CCCC(Br)C1 → COCC1CC=CCC1 + Br | 77 | 31 |
| COc1ccc(C2C(Br)CCCC2CC#N)cc1 → COc1ccc(C2C=CCCC2CC#N)cc1 + Br | 72 | 24 |
| COc1ccc(C2C=CCCC2CC(N)=O)cc1 → COc1ccc(C2C=CCCC2CC#N)cc1 + O | 66 | 17 |
| COc1ccc(C2C=CCCC2CC#N)cc1[N+](=O)[O-] + O → COc1ccc(C2C=CCCC2CC#N)cc1 + O[N+](=O)[O-] | 104 | 98 |
| COc1ccc(C2CC(O)CCC2CC#N)cc1 → COc1ccc(C2C=CCCC2CC#N)cc1 + O | 43 | -5 |
| CC#N + COc1ccc(C2C=CCCC2C)cc1 → COc1ccc(C2C=CCCC2CC#N)cc1 + C | -15 | -8 |
| C#N + CCC1CCC=CC1c1ccc(OC)cc1 → COc1ccc(C2C=CCCC2CC#N)cc1 + C | -51 | -48 |
| COc1ccc(C2C(O)CCCC2CC#N)cc1 → COc1ccc(C2C=CCCC2CC#N)cc1 + O | 47 | -2 |
| COc1ccc(C2C(Cl)CCCC2CC#N)cc1 → COc1ccc(C2C=CCCC2CC#N)cc1 + Cl | 58 | 11 |
| COc1ccc(C2C(Br)CCCC2[N+](=O)[O-])cc1 → COc1ccc(C2C=CCCC2[N+](=O)[O-])cc1 + Br | 67 | 19 |
| COc1ccc(C2CCCCC2[N+](=O)[O-])cc1 → COc1ccc(C2C=CCCC2[N+](=O)[O-])cc1 + [H][H] | 119 | 81 |
| COc1ccc(C2C=CCCC2[N+](=O)[O-])cc1Cl + Cl → COc1ccc(C2C=CCCC2[N+](=O)[O-])cc1 + ClCl | 116 | 113 |
| COc1ccc(C2CC(O)CCC2[N+](=O)[O-])cc1 → COc1ccc(C2C=CCCC2[N+](=O)[O-])cc1 + O | 43 | -6 |
| COc1ccc(C2C=CCCC2[N+](=O)[O-])c([N+](=O)[O-])c1 + O → COc1ccc(C2C=CCCC2[N+](=O)[O-])cc1 + O[N+](=O)[O-] | 113 | 105 |
| O=[N+]([O-])C1CCC=CC1c1ccc(OCCl)cc1 + Cl → COc1ccc(C2C=CCCC2[N+](=O)[O-])cc1 + ClCl | 126 | 122 |
| COc1ccc(C2C=CCCC2[N+](=O)[O-])c(Cl)c1 + Cl → COc1ccc(C2C=CCCC2[N+](=O)[O-])cc1 + ClCl | 118 | 114 |
| COc1ccc(C2(Cl)C=CCCC2[N+](=O)[O-])cc1 + Cl → COc1ccc(C2C=CCCC2[N+](=O)[O-])cc1 + ClCl | 109 | 104 |
| COc1ccc(C2CCC=CC2C(C)=O)c(Cl)c1 + Cl → COc1ccc(C2CCC=CC2C(C)=O)cc1 + ClCl | 122 | 117 |
| CC=O + COc1ccc(C2CCC=CC2C)cc1 → COc1ccc(C2CCC=CC2C(C)=O)cc1 + C | -36 | -27 |
| COc1ccc(C2CCCC(Br)C2C(C)=O)cc1 → COc1ccc(C2CCC=CC2C(C)=O)cc1 + Br | 72 | 22 |
| COc1ccc(C2CCC(O)CC2C(C)=O)cc1 → COc1ccc(C2CCC=CC2C(C)=O)cc1 + O | 48 | 0 |
| COc1ccc(C2CCC=CC2C(C)=O)cc1[N+](=O)[O-] + O → COc1ccc(C2CCC=CC2C(C)=O)cc1 + O[N+](=O)[O-] | 108 | 102 |
| COc1ccc(C2CCC(Br)C(Br)C2C(C)=O)cc1 → COc1ccc(C2CCC=CC2C(C)=O)cc1 + BrBr | 131 | 79 |
| COc1ccc(C2CCC=CC2C(C)=O)c([N+](=O)[O-])c1 + O → COc1ccc(C2CCC=CC2C(C)=O)cc1 + O[N+](=O)[O-] | 117 | 109 |
| COc1ccc(C2CCCC(Cl)C2C(C)=O)cc1 → COc1ccc(C2CCC=CC2C(C)=O)cc1 + Cl | 75 | 27 |
| COc1ccc(C2CCCC(O)C2C2CCC2)cc1 → COc1ccc(C2CCC=CC2C2CCC2)cc1 + O | 38 | -11 |
| CCCCC1C=CCCC1c1ccc(OC)cc1 → COc1ccc(C2CCC=CC2C2CCC2)cc1 + [H][H] | 138 | 110 |
| COc1ccc(C2CCCCC2C2CCC2)cc1 → COc1ccc(C2CCC=CC2C2CCC2)cc1 + [H][H] | 118 | 80 |
| COc1ccc(C2CCC(Br)C(Br)C2C2CCC2)cc1 → COc1ccc(C2CCC=CC2C2CCC2)cc1 + BrBr | 126 | 74 |
| COc1ccc(C2CCC=CC2C2CCC2)cc1Cl + Cl → COc1ccc(C2CCC=CC2C2CCC2)cc1 + ClCl | 118 | 114 |
| COc1ccc(C2CCCC(Cl)C2C2CCC2)cc1 → COc1ccc(C2CCC=CC2C2CCC2)cc1 + Cl | 69 | 21 |
| COc1ccc(C2CCC(Br)CC2C2CCC2)cc1 → COc1ccc(C2CCC=CC2C2CCC2)cc1 + Br | 78 | 30 |
| ClCOc1ccc(C2CCC=CC2C2CCC2)cc1 + Cl → COc1ccc(C2CCC=CC2C2CCC2)cc1 + ClCl | 127 | 123 |
| COc1ccc(C2CCC(Cl)CC2CC(=O)O)cc1 → COc1ccc(C2CCC=CC2CC(=O)O)cc1 + Cl | 70 | 23 |
| COc1ccc(C2CCCC(Br)C2CC(=O)O)cc1 → COc1ccc(C2CCC=CC2CC(=O)O)cc1 + Br | 78 | 28 |
| COc1ccc(C2(Cl)CCC=CC2CC(=O)O)cc1 + Cl → COc1ccc(C2CCC=CC2CC(=O)O)cc1 + ClCl | 123 | 117 |
| COc1ccc(C2CCC(Br)C(Br)C2CC(=O)O)cc1 → COc1ccc(C2CCC=CC2CC(=O)O)cc1 + BrBr | 127 | 74 |
| COc1ccc(C2CCCCC2CC(=O)O)cc1 → COc1ccc(C2CCC=CC2CC(=O)O)cc1 + [H][H] | 118 | 80 |
| CCC1C=CCCC1c1ccc(OC)cc1 + O=CO → COc1ccc(C2CCC=CC2CC(=O)O)cc1 + C | -45 | -36 |
| COc1ccc(C2CCC(O)CC2CC(=O)O)cc1 → COc1ccc(C2CCC=CC2CC(=O)O)cc1 + O | 42 | -7 |
| COc1ccc(C2CCC=CC2CC(=O)O)cc1Cl + Cl → COc1ccc(C2CCC=CC2CC(=O)O)cc1 + ClCl | 114 | 110 |